Computed tautomeric equilibria (gas phase, 298.15 K, from a machine-learned potential, ±0.4 kcal/mol)

tautomer A: tautomer B, ΔH (A to B) (kcal/mol), ΔG (A to B) (kcal/mol)
CC(O)C(=O)OCO: C=C(O)C(O)OCO, 26.0, 26.2
CC(O)C(=O)OCO: CC(=O)C(O)OCO, 13.1, 12.7
CC(O)C(=O)OCO: CC(O)=C(O)OCO, 25.8, 25.7